## Bond dissociation enthalpies, computed (gas phase, 298.15 K, machine-learned potential, ±0.4 kcal/mol)

### CCC(=N)N

bond: radicals formed | bond dissociation enthalpy (kcal/mol)
C-H: [CH2]CC(=N)N + [H] (hydrogen atom) | 101.1
N-H: CCC([NH])=N + [H] (hydrogen atom) | 100.6
N-H: CCC(=[N])N + [H] (hydrogen atom) | 95.9
C-N: CC[C]=N + [NH2] (amino radical) | 95.8
C-H: C[CH]C(=N)N + [H] (hydrogen atom) | 91.8
C-C: [CH2]C (ethyl radical) + N=[C]N | 88.8
C-C: [CH3] (methyl radical) + [CH2]C(=N)N | 82.6

### CC=C=CCF

C-F: [CH2]C=C=CC + [F] (fluorine atom) | 99.2
C-H: CC=C=[C]CF + [H] (hydrogen atom) | 90.3
C-H: [CH2]C=C=CCF + [H] (hydrogen atom) | 89.3
C-H: CC=C=C[CH]F + [H] (hydrogen atom) | 87.8
C-H: C[C]=C=CCF + [H] (hydrogen atom) | 87.5
C-C: [CH3] (methyl radical) + [CH]=C=CCF | 80.4
C-C: [CH]=C=CC + [CH2]F | 80.3

### C=CN1CCOC(S)C1

C-H: [CH]=CN1CCOC(S)C1 + [H] (hydrogen atom) | 114.4
C-H: C=[C]N1CCOC(S)C1 + [H] (hydrogen atom) | 108.5
C-H: C=CN1C[CH]OC(S)C1 + [H] (hydrogen atom) | 98.4
C-N: [CH]=C (vinyl radical) + SC1C[N]CCO1 | 97.2
C-H: C=CN1CCO[C](S)C1 + [H] (hydrogen atom) | 94.5
C-H: C=CN1[CH]COC(S)C1 + [H] (hydrogen atom) | 93.2
C-H: C=CN1[CH]C(S)OCC1 + [H] (hydrogen atom) | 90.6
S-H: C=CN1CCOC([S])C1 + [H] (hydrogen atom) | 88.0
C-S: C=CN1C[CH]OCC1 + [SH] (sulfanyl radical) | 73.7

### CSc1ccc(S)cn1

C-H: CSc1[c]cc(S)cn1 + [H] (hydrogen atom) | 113.3
C-H: CSc1c[c]c(S)cn1 + [H] (hydrogen atom) | 112.6
C-H: CSc1ccc(S)[c]n1 + [H] (hydrogen atom) | 107.5
C-H: [CH2]Sc1ccc(S)cn1 + [H] (hydrogen atom) | 94.5
C-S: CSc1cc[c]cn1 + [SH] (sulfanyl radical) | 88.3
C-S: C[S] + Sc1cc[c]nc1 | 84.8
S-H: CSc1ccc([S])cn1 + [H] (hydrogen atom) | 78.1
C-S: [CH3] (methyl radical) + [S]c1ccc(S)cn1 | 72.0

### NCC1=NCCO1

C-C: [CH2]N + [C]1=NCCO1 | 101.5
N-H: [NH]CC1=NCCO1 + [H] (hydrogen atom) | 100.6
C-H: NCC1=NC[CH]O1 + [H] (hydrogen atom) | 95.4
C-H: NCC1=N[CH]CO1 + [H] (hydrogen atom) | 88.2
C-H: N[CH]C1=NCCO1 + [H] (hydrogen atom) | 81.3
C-N: [NH2] (amino radical) + [CH2]C1=NCCO1 | 78.3